**Computed bond lengths and angles of CC(C)/C=C/[C@H](O)C(C)(C)C (isolated molecules, atoms numbered as in the SMILES, hydrogens last)**

bond	length (Å)
C1-C2	1.527
C2-C3	1.528
C2-C4	1.498
C4=C5	1.333
C5-C6	1.497
C6-O7	1.430
C6-C8	1.537
C8-C9	1.526
C8-C10	1.528
C8-C11	1.527
C1-H12	1.092
C1-H13	1.089
C1-H14	1.090
C2-H15	1.093
C3-H16	1.090
C3-H17	1.089
C3-H18	1.092
C4-H19	1.089
C5-H20	1.086
C6-H21	1.098
O7-H22	0.959
C9-H23	1.090
C9-H24	1.092
C9-H25	1.090
C10-H26	1.091
C10-H27	1.088
C10-H28	1.092
C11-H29	1.090
C11-H30	1.091
C11-H31	1.089

angle	value (degrees)
C1-C2-C3	110.4
C1-C2-C4	110.6
C3-C2-C4	110.2
C2-C4-C5	125.3
C4-C5-C6	123.6
C5-C6-O7	109.8
C5-C6-C8	114.6
O7-C6-C8	107.4
C6-C8-C9	108.7
C6-C8-C10	108.4
C6-C8-C11	111.2
C9-C8-C10	109.2
C9-C8-C11	109.8
C10-C8-C11	109.4